# Bond dissociation enthalpy by substituent, computed (gas phase, 298.15 K, ±0.03 eV)

substituent  molecule                  product                           bond dissociation enthalpy (eV)
carbamoyl    NC(=O)CNc1cccc(C(N)=O)c1  NC(=O)C[N]c1cccc(C(N)=O)c1 + [H]  3.833
isopropyl    CC(C)CNc1cccc(C(N)=O)c1   CC(C)C[N]c1cccc(C(N)=O)c1 + [H]   3.850
methoxy      COCNc1cccc(C(N)=O)c1      COC[N]c1cccc(C(N)=O)c1 + [H]      3.950
acetyl       CC(=O)CNc1cccc(C(N)=O)c1  CC(=O)C[N]c1cccc(C(N)=O)c1 + [H]  3.983
bromo        NC(=O)c1cccc(NCBr)c1      NC(=O)c1cccc([N]CBr)c1 + [H]      3.994